Reaction thermochemistry (computed, gas phase, 298.15 K, ±0.019 to 0.05 eV):

{"reaction": "OCC#CCS + hydrogen ([H][H]) ⇌ OCC=CCS", "type": "hydrogenation of the C#C bond to C=C", "reaction_enthalpy_ev": -1.869, "delta_g_ev": -1.451}
{"reaction": "C#CCC1C=CC=CC1=O + ethylene (C=C) ⇌ C#CCC1C(=O)C2C=CC1CC2", "type": "Diels-Alder reaction with ethylene", "reaction_enthalpy_ev": -1.348, "delta_g_ev": -0.744}
{"reaction": "C#CC=CC1CC1OC(C)=O + hydrogen ([H][H]) ⇌ C#CC=CCCCOC(C)=O", "type": "opening of the three-membered ring with hydrogen", "reaction_enthalpy_ev": -1.562, "delta_g_ev": -1.217}
{"reaction": "C=CCC(=O)c1cc2c(c(S(N)(=O)=O)c1)CC2CCO + 1,3-butadiene (C=CC=C) ⇌ NS(=O)(=O)c1cc(C(=O)CC2CC=CCC2)cc2c1CC2CCO", "type": "Diels-Alder reaction with 1,3-butadiene", "reaction_enthalpy_ev": -1.706, "delta_g_ev": -1.042}
{"reaction": "COC(=O)CC=CCl + bromine (BrBr) ⇌ COC(=O)CC(Br)C(Cl)Br", "type": "addition of bromine to the C=C bond", "reaction_enthalpy_ev": -1.058, "delta_g_ev": -0.535}
{"reaction": "CN1CCC(Br)CC1=O ⇌ CN1CCC=CC1=O + hydrogen bromide (Br)", "type": "loss of hydrogen bromide", "reaction_enthalpy_ev": 0.671, "delta_g_ev": 0.205}